Bonds broken and formed (computed, isolated molecules, 298.15 K, bond dissociation enthalpies in kJ/mol, machine-learned potential, ±2 kJ/mol)

Cc1ccc(Br)nn1 + F -> Cc1ccc(F)nn1 + Br: ΔH 6 kJ/mol
  broken: C-Br in Cc1ccc(Br)nn1 325, F-H in F 570
  formed: C-F in Cc1ccc(F)nn1 524, Br-H in Br 365